## Geometry and vibrations, calculated (isolated molecules, Å, at the energy minimum)

### C1CN[C@H]2N[C@@H](O[C@]34CCSCCC[C@H]3CNCN4)CC[C@H]2C1, C17H32N4OS

Vibrational wavenumbers, cm⁻¹: 29, 47, 56, 65, 104, 121, 138, 154, 174, 182, 193, 226, 230, 235, 236, 277, 300, 307, 321, 331, 367, 370, 403, 424, 430, 443, 463, 467, 490, 506, 524, 574, 583, 597, 621, 634, 655, 667, 702, 718, 752, 782, 786, 798, 806, 840, 852, 868, 870, 876, 887, 899, 913, 921, 948, 957, 960, 982, 991, 1010, 1016, 1026, 1038, 1039, 1056, 1060, 1066, 1092, 1093, 1112, 1121, 1132, 1144, 1149, 1156, 1174, 1180, 1185, 1192, 1196, 1207, 1210, 1220, 1237, 1243, 1254, 1271, 1274, 1294, 1297, 1310, 1316, 1330, 1338, 1340, 1343, 1347, 1362, 1365, 1372, 1379, 1380, 1386, 1390, 1394, 1395, 1399, 1407, 1409, 1412, 1434, 1463, 1466, 1473, 1482, 1483, 1485, 1490, 1492, 1496, 1498, 1498, 1506, 1506, 1516, 1526, 1529, 2923, 2973, 3000, 3004, 3011, 3016, 3023, 3028, 3035, 3038, 3040, 3044, 3048, 3050, 3057, 3058, 3059, 3072, 3084, 3088, 3093, 3094, 3097, 3098, 3101, 3103, 3105, 3128, 3499, 3525, 3547, 3560
Zero-point energy: 313.2 kcal/mol
Entropy at 298.15 K (vibrations below 60 cm^-1 counted as 60): 614.7 J/(mol K)
Rotational constants (GHz): 0.425, 0.164, 0.143

55
C17H32N4OS
C 0.79 -0.08 -4.93
C 0.01 -1.09 -4.08
N -0.19 -0.56 -2.73
C -0.47 0.86 -2.76
N -1.18 1.27 -1.54
C -0.40 1.64 -0.36
O 0.06 0.49 0.32
C -0.67 0.01 1.47
C -0.54 1.01 2.62
C 0.84 1.55 2.97
S 2.09 0.38 3.56
C 1.16 -0.67 4.72
C 0.70 -2.00 4.15
C -0.41 -1.96 3.10
C -0.03 -1.36 1.74
C -0.42 -2.31 0.60
N -1.87 -2.45 0.45
C -2.47 -1.16 0.24
N -2.09 -0.19 1.27
C 0.81 2.50 -0.70
C 1.65 1.79 -1.75
C 0.86 1.58 -3.04
C 1.68 0.77 -4.05
H 1.36 -0.60 -5.69
H 0.09 0.57 -5.47
H 0.59 -2.02 -4.00
H -0.94 -1.33 -4.57
H -0.95 -1.04 -2.28
H -1.18 1.10 -3.57
H -1.81 2.03 -1.76
H -1.09 2.20 0.28
H -1.16 1.88 2.38
H -1.01 0.57 3.50
H 0.72 2.32 3.73
H 1.30 2.00 2.10
H 0.33 -0.09 5.12
H 1.84 -0.85 5.55
H 0.36 -2.61 4.99
H 1.57 -2.51 3.72
H -1.29 -1.46 3.51
H -0.73 -3.00 2.94
H 1.05 -1.22 1.69
H 0.01 -3.29 0.77
H -0.03 -1.93 -0.34
H -2.25 -2.85 1.30
H -2.18 -0.80 -0.75
H -3.56 -1.25 0.27
H -2.56 0.69 1.13
H 0.45 3.46 -1.09
H 1.38 2.70 0.20
H 1.96 0.82 -1.36
H 2.55 2.37 -1.97
H 0.62 2.56 -3.46
H 2.36 0.12 -3.50
H 2.30 1.44 -4.65

### C1CN[C@H]2N[C@@H](O[C@]34CCSCCC[C@H]3CNCN4)CC[C@@H]2C1, C17H32N4OS

Vibrational wavenumbers, cm⁻¹: 27, 38, 60, 71, 93, 108, 139, 148, 166, 182, 188, 220, 228, 252, 256, 289, 303, 323, 332, 342, 354, 371, 406, 413, 428, 442, 459, 461, 489, 506, 526, 565, 567, 576, 621, 645, 648, 681, 721, 739, 750, 774, 785, 816, 834, 862, 871, 878, 881, 884, 907, 916, 927, 934, 950, 963, 971, 985, 1012, 1015, 1031, 1038, 1043, 1047, 1071, 1074, 1089, 1104, 1110, 1117, 1130, 1137, 1149, 1150, 1161, 1167, 1172, 1183, 1191, 1199, 1200, 1214, 1228, 1233, 1249, 1254, 1273, 1283, 1286, 1293, 1304, 1309, 1326, 1333, 1339, 1341, 1344, 1348, 1362, 1365, 1366, 1373, 1382, 1387, 1390, 1401, 1405, 1409, 1418, 1419, 1425, 1463, 1466, 1481, 1482, 1487, 1488, 1491, 1495, 1498, 1501, 1504, 1510, 1511, 1526, 1527, 1530, 2953, 2967, 2989, 2997, 3008, 3009, 3020, 3030, 3032, 3034, 3039, 3042, 3050, 3053, 3055, 3067, 3073, 3074, 3078, 3089, 3092, 3094, 3094, 3101, 3104, 3108, 3122, 3138, 3443, 3502, 3503, 3560
Zero-point energy: 313.6 kcal/mol
Entropy at 298.15 K (vibrations below 60 cm^-1 counted as 60): 616.0 J/(mol K)
Rotational constants (GHz): 0.460, 0.126, 0.117

55
C17H32N4OS
C -1.69 -4.02 -3.62
C -0.91 -4.19 -2.31
N -1.47 -3.29 -1.32
C -1.33 -1.87 -1.63
N -0.37 -1.20 -0.76
C -0.41 0.25 -1.00
O 0.54 0.94 -0.24
C 0.52 0.87 1.22
C -0.94 0.99 1.68
C -1.22 0.97 3.18
S -1.63 2.56 3.95
C -0.56 3.75 3.11
C 0.91 3.67 3.47
C 1.58 2.35 3.08
C 1.49 2.02 1.58
C 2.88 1.65 1.05
N 3.36 0.38 1.57
C 2.41 -0.66 1.26
N 1.06 -0.36 1.74
C -0.15 0.61 -2.46
C -1.08 -0.17 -3.39
C -1.01 -1.66 -3.10
C -1.92 -2.53 -3.95
H -2.64 -4.54 -3.53
H -1.13 -4.51 -4.43
H 0.16 -4.04 -2.50
H -1.02 -5.21 -1.94
H -1.12 -3.47 -0.39
H -2.30 -1.38 -1.43
H 0.57 -1.52 -1.00
H -1.43 0.57 -0.75
H -1.39 1.87 1.21
H -1.44 0.12 1.25
H -0.41 0.47 3.71
H -2.12 0.38 3.36
H -0.97 4.71 3.42
H -0.71 3.67 2.04
H 1.03 3.83 4.54
H 1.43 4.49 2.96
H 1.19 1.54 3.69
H 2.64 2.43 3.35
H 1.14 2.91 1.04
H 2.86 1.58 -0.04
H 3.59 2.43 1.32
H 3.45 0.44 2.58
H 2.43 -0.80 0.17
H 2.73 -1.60 1.72
H 0.43 -1.11 1.47
H -0.27 1.68 -2.59
H 0.89 0.36 -2.68
H -0.82 0.03 -4.43
H -2.12 0.18 -3.25
H 0.03 -1.98 -3.27
H -2.96 -2.26 -3.73
H -1.76 -2.34 -5.01

### CC(C)[C@H](OC(F)(F)F)Sc1cnccn1, C9H11F3N2OS

Vibrational wavenumbers, cm⁻¹: 26, 28, 39, 69, 81, 92, 156, 183, 188, 223, 236, 253, 265, 284, 377, 410, 415, 436, 463, 486, 488, 540, 626, 631, 641, 696, 763, 771, 800, 850, 853, 876, 937, 949, 980, 986, 990, 1029, 1044, 1069, 1123, 1151, 1156, 1185, 1193, 1204, 1219, 1263, 1265, 1305, 1314, 1356, 1370, 1404, 1412, 1418, 1432, 1493, 1494, 1502, 1513, 1520, 1565, 1608, 3040, 3042, 3053, 3108, 3116, 3118, 3124, 3128, 3178, 3185, 3203
Zero-point energy: 125.8 kcal/mol
Entropy at 298.15 K (vibrations below 60 cm^-1 counted as 60): 529.5 J/(mol K)
Rotational constants (GHz): 0.708, 0.350, 0.288

27
C9H11F3N2OS
C 0.59 -3.04 0.47
C 0.66 -1.72 1.22
C 1.97 -1.60 1.99
C 0.45 -0.56 0.26
O 1.55 -0.57 -0.67
C 1.28 -0.23 -1.94
F 0.34 -1.01 -2.49
F 0.85 1.03 -2.05
F 2.39 -0.35 -2.64
S 0.37 1.02 1.14
C -0.91 1.84 0.25
C -0.96 3.24 0.34
N -1.92 3.95 -0.26
C -2.81 3.25 -0.97
C -2.75 1.87 -1.06
N -1.80 1.16 -0.44
H 0.66 -3.88 1.17
H -0.35 -3.14 -0.08
H 1.41 -3.13 -0.24
H -0.17 -1.67 1.92
H 2.02 -0.67 2.57
H 2.07 -2.42 2.69
H 2.82 -1.62 1.32
H -0.49 -0.66 -0.28
H -0.22 3.79 0.90
H -3.59 3.81 -1.47
H -3.48 1.32 -1.64

### C=C(C)[C@](C)(N)C#N, C6H10N2

Vibrational wavenumbers, cm⁻¹: 58, 159, 168, 192, 220, 283, 305, 307, 374, 423, 453, 526, 574, 597, 682, 750, 853, 910, 944, 961, 992, 1024, 1058, 1075, 1180, 1197, 1288, 1357, 1410, 1413, 1458, 1486, 1498, 1505, 1514, 1659, 1702, 2276, 3044, 3053, 3112, 3134, 3140, 3153, 3156, 3243, 3495, 3584
Zero-point energy: 95.7 kcal/mol
Entropy at 298.15 K (vibrations below 60 cm^-1 counted as 60): 385.4 J/(mol K)
Rotational constants (GHz): 2.781, 1.801, 1.418

18
C6H10N2
C 0.10 -1.45 1.46
C -0.37 -0.60 0.54
C -1.84 -0.41 0.31
C 0.55 0.23 -0.34
C 0.25 1.72 -0.22
N 0.33 -0.17 -1.73
C 1.97 0.02 0.05
N 3.09 -0.13 0.29
H 1.15 -1.58 1.63
H -0.59 -2.03 2.06
H -2.07 -0.46 -0.76
H -2.18 0.56 0.68
H -2.41 -1.18 0.82
H -0.77 1.91 -0.55
H 0.36 2.05 0.81
H 0.94 2.29 -0.84
H 0.59 -1.14 -1.87
H 0.91 0.39 -2.35

### CP(C)NNC#Cc1cc(OCc2nnon2)c(S(N)(=O)=O)o1, C10H13N6O5PS

Vibrational wavenumbers, cm⁻¹: 4, 17, 20, 25, 30, 42, 44, 63, 72, 92, 114, 129, 149, 178, 198, 204, 215, 229, 253, 271, 276, 294, 310, 337, 342, 369, 384, 406, 426, 444, 467, 480, 488, 518, 553, 569, 608, 636, 664, 668, 674, 676, 687, 700, 722, 724, 746, 801, 813, 832, 855, 874, 894, 916, 953, 957, 971, 1006, 1047, 1056, 1063, 1091, 1105, 1112, 1144, 1199, 1230, 1247, 1256, 1313, 1327, 1333, 1337, 1406, 1432, 1438, 1441, 1454, 1459, 1466, 1472, 1479, 1483, 1512, 1570, 1588, 1611, 1656, 2296, 3031, 3034, 3041, 3099, 3118, 3123, 3129, 3137, 3274, 3532, 3544, 3583, 3664
Zero-point energy: 159.1 kcal/mol
Entropy at 298.15 K (vibrations below 60 cm^-1 counted as 60): 699.5 J/(mol K)
Rotational constants (GHz): 0.397, 0.080, 0.069

36
C10H13N6O5PS
C -5.57 -2.14 -2.47
P -4.77 -0.50 -2.50
C -4.31 -0.39 -0.73
N -3.31 -0.92 -3.30
N -2.44 -1.87 -2.70
C -1.46 -1.40 -1.91
C -0.62 -0.93 -1.18
C 0.32 -0.41 -0.27
C 1.65 -0.13 -0.39
C 2.07 0.35 0.88
O 3.29 0.78 1.26
C 4.29 0.65 0.26
C 5.54 1.21 0.83
N 5.76 2.56 1.02
N 6.90 2.69 1.52
O 7.46 1.41 1.65
N 6.56 0.51 1.20
C 0.97 0.32 1.69
S 0.72 0.78 3.34
N -0.12 2.18 3.24
O -0.16 -0.17 3.93
O 2.02 1.05 3.85
O -0.11 -0.14 1.00
H -4.90 -2.90 -2.05
H -5.85 -2.43 -3.48
H -6.47 -2.08 -1.86
H -3.79 -1.28 -0.38
H -3.68 0.48 -0.56
H -5.22 -0.27 -0.15
H -2.79 -0.12 -3.65
H -2.16 -2.59 -3.35
H 2.23 -0.25 -1.29
H 4.46 -0.39 -0.01
H 4.02 1.22 -0.63
H -0.98 2.13 3.76
H 0.45 2.98 3.46

### CN(CBr)C(=O)CS(C)(=O)=O, C5H10BrNO3S

Vibrational wavenumbers, cm⁻¹: 36, 49, 63, 91, 97, 125, 168, 183, 240, 274, 306, 349, 366, 426, 460, 466, 502, 586, 609, 676, 729, 792, 830, 911, 926, 979, 991, 1014, 1093, 1152, 1159, 1188, 1240, 1269, 1280, 1329, 1361, 1378, 1438, 1448, 1456, 1460, 1476, 1513, 1524, 1526, 1728, 3046, 3066, 3087, 3115, 3138, 3157, 3173, 3185, 3185, 3223
Zero-point energy: 101.0 kcal/mol
Entropy at 298.15 K (vibrations below 60 cm^-1 counted as 60): 483.8 J/(mol K)
Rotational constants (GHz): 1.134, 0.398, 0.334

21
C5H10BrNO3S
C -0.72 1.02 -2.44
N -0.39 0.89 -1.03
C -1.01 1.81 -0.15
Br -0.03 3.53 -0.03
C 0.60 0.04 -0.65
O 1.11 -0.76 -1.42
C 1.08 0.09 0.79
S 0.18 -1.03 1.85
C 0.45 -2.62 1.14
O -1.22 -0.71 1.73
O 0.82 -0.99 3.13
H -0.53 2.05 -2.76
H -1.77 0.77 -2.61
H -0.09 0.34 -3.00
H -1.09 1.44 0.86
H -1.99 2.09 -0.52
H 2.12 -0.22 0.80
H 0.99 1.06 1.27
H -0.10 -3.31 1.77
H 0.08 -2.63 0.12
H 1.52 -2.84 1.16